## Conformers, calculated (isolated molecules, atoms numbered as in the SMILES, hydrogens last, ±0.4 kJ/mol)

### CCO[C@@]1(OC)CSCO[C@H]1CC

conformer  shape                                                                                                                                   relative energy (kJ/mol)
1          C1-C2-O3-C4 162°; C2-O3-C4-O5 -58°; O3-C4-O5-C6 -66°; O10-C11-C12-C13 -53°; O3 on C4 equatorial; O5 on C4 axial; C12 on C11 axial       0.00
2          C1-C2-O3-C4 172°; C2-O3-C4-O5 -99°; O3-C4-O5-C6 50°; O10-C11-C12-C13 -64°; O3 on C4 axial; O5 on C4 equatorial; C12 on C11 equatorial   2.90
3          C1-C2-O3-C4 166°; C2-O3-C4-O5 -70°; O3-C4-O5-C6 173°; O10-C11-C12-C13 -64°; O3 on C4 axial; O5 on C4 equatorial; C12 on C11 equatorial  6.65
4          C1-C2-O3-C4 171°; C2-O3-C4-O5 -62°; O3-C4-O5-C6 -59°; O10-C11-C12-C13 -65°                                                              7.82

### C#C[C@@H]1C(=O)NC(=O)[C@@H]1C(=O)OC

conformer  shape                                     relative energy (kJ/mol)
1          C7-C9-C10-O11 133°; C9-C10-O12-C13 -176°  0.00
2          C7-C9-C10-O11 -44°; C9-C10-O12-C13 177°   1.13

### COCO[C@@]12[C@H](CC[C@](C)(C(C)C)CN1C(F)(F)F)[C@H]2OC

conformer  shape                                                                                            relative energy (kJ/mol)
1          C1-O2-C3-O4 -72°; O2-C3-O4-C5 -73°; C3-O4-C5-C6 160°; C8-C9-C11-C12 165°; C14-N15-C16-F17 179°   0.00
2          C1-O2-C3-O4 69°; O2-C3-O4-C5 83°; C3-O4-C5-C6 143°; C8-C9-C11-C12 -73°; C14-N15-C16-F17 -173°    1.07
3          C1-O2-C3-O4 -67°; O2-C3-O4-C5 -99°; C3-O4-C5-C6 117°; C8-C9-C11-C12 162°; C14-N15-C16-F17 -174°  1.64
4          C1-O2-C3-O4 -68°; O2-C3-O4-C5 -166°; C3-O4-C5-C6 150°; C8-C9-C11-C12 52°; C14-N15-C16-F17 177°   3.44
5          C1-O2-C3-O4 172°; O2-C3-O4-C5 -69°; C3-O4-C5-C6 160°; C8-C9-C11-C12 51°; C14-N15-C16-F17 -180°   4.66

### NN[C@@]1([C@@H](O)C(=O)[C@@H]2CCCCNCC2)CCN1

conformer  shape                                                                                                                                                      relative energy (kJ/mol)
1          H19-N1-N2-C3 34°; N1-N2-C3-C4 73°; N2-C3-C4-O5 -92°; C3-C4-O5-H23 116°; C3-C4-C6-O7 -114°; hydrogen bond O5-H···O7 1.97 Å                                  0.00
2          H19-N1-N2-C3 -99°; N1-N2-C3-C4 76°; N2-C3-C4-O5 -168°; C3-C4-O5-H23 29°; C3-C4-C6-O7 80°; hydrogen bond N1-H···O7 2.20 Å; hydrogen bond O5-H···N18 2.02 Å  8.64
3          H19-N1-N2-C3 161°; N1-N2-C3-C4 -76°; N2-C3-C4-O5 170°; C3-C4-O5-H23 103°; C3-C4-C6-O7 -96°; hydrogen bond O5-H···O7 1.95 Å                                 10.09
4          H19-N1-N2-C3 -70°; N1-N2-C3-C4 173°; N2-C3-C4-O5 -55°; C3-C4-O5-H23 38°; C3-C4-C6-O7 -9°; hydrogen bond N2-H···O7 2.18 Å                                   14.04
5          H19-N1-N2-C3 -172°; N1-N2-C3-C4 77°; N2-C3-C4-O5 173°; C3-C4-O5-H23 96°; C3-C4-C6-O7 -82°; hydrogen bond O5-H···O7 2.03 Å                                  19.00